Bonds broken and formed (computed, gas phase, 298.15 K, bond dissociation enthalpies in kJ/mol, ±2 kJ/mol)

C#Cc1ccc2c(CN)c[nH]c2c1 + [H][H] -> NCc1c[nH]c2ccccc12 + C#C: ΔH -6.5 kJ/mol
  broken: C-C in C#Cc1ccc2c(CN)c[nH]c2c1 587.5, H-H in [H][H] 435.4
  formed: C-H in NCc1c[nH]c2ccccc12 472.2, C-H in C#C 557.2